Distorted molecules: computed positions (Å), displacements from the relaxed shape (Å), forces (eV/Å, ±0.009) and work on the way back, half of force times distance (eV); atoms in the order of the SMILES, hydrogens last

CSNC(=O)NOC(F)(F)F

atom  x (Å)   y (Å)   z (Å)   dx (Å)  dy (Å)  dz (Å)  Fx (eV/Å)  Fy (eV/Å)  Fz (eV/Å)  work (eV)
C1    -2.051  -1.972  -0.509  0.050   0.181   0.039   0.477      -6.785     0.036      0.601
S2    -1.682  -1.631  1.200   -0.240  0.197   0.108   0.340      -1.708     -0.678     0.246
N3    -0.432  -0.625  0.747   -0.083  -0.037  -0.011  3.469      -3.662     1.691      0.086
C4    -0.752  0.572   0.581   0.010   -0.116  0.061   -6.256     11.786     -3.816     0.831
O5    -2.023  1.044   0.407   -0.120  -0.029  -0.082  6.255      -2.568     1.326      0.392
N6    0.351   1.705   0.241   0.080   0.103   0.043   -9.247     -2.293     -2.569     0.543
O7    1.401   1.300   0.754   -0.132  0.041   0.000   9.351      -1.659     1.794      0.651
C8    2.427   1.254   -0.247  -0.039  0.010   -0.001  -1.398     4.906      2.834      -0.050
F9    2.204   0.570   -1.208  0.021   0.232   -0.034  -2.447     -6.359     -5.305     0.673
F10   2.559   2.455   -0.911  -0.023  0.036   -0.069  0.710      0.969      2.363      0.072
F11   3.437   0.830   0.371   -0.174  -0.098  0.046   2.988      -0.043     1.559      0.222
H12   -1.295  -2.464  -1.298  0.019   0.002   -0.070  -1.112     1.915      2.090      0.082
H13   -2.784  -2.860  -0.446  0.032   0.105   -0.024  0.849      0.862      0.146      -0.057
H14   -2.700  -1.268  -0.758  -0.083  0.005   0.163   -1.882     3.573      -2.143     0.088
H15   0.526   -1.032  0.740   -0.105  -0.232  0.035   -1.077     1.068      0.070      0.066
H16   0.162   2.679   0.400   0.135   0.156   -0.140  -1.022     -0.001     0.605      0.111

Sum of the work: 4.558 eV. Energy above the relaxed shape: 4.639 eV

CO[C@@](N)(O)CCC(=O)O

atom  x (Å)   y (Å)   z (Å)   dx (Å)  dy (Å)  dz (Å)  Fx (eV/Å)  Fy (eV/Å)  Fz (eV/Å)  work (eV)
C1    -1.320  -0.853  2.202   -0.077  0.022   0.196   4.293      0.140      -3.562     0.513
O2    -1.032  -0.532  0.685   -0.142  0.120   0.032   -1.863     -7.003     3.867      0.226
C3    -0.748  0.643   0.422   -0.145  -0.063  0.093   8.836      5.753      -4.313     1.022
N4    -1.630  1.664   0.494   0.097   0.075   -0.002  -6.593     -0.257     2.203      0.332
O5    0.440   1.218   1.161   0.057   -0.003  0.002   -6.903     1.775      2.661      0.197
C6    -0.211  0.666   -1.188  0.001   -0.014  -0.036  -1.144     0.853      1.406      0.032
C7    0.693   -0.587  -1.608  0.077   -0.080  0.016   -3.454     3.911      0.399      0.286
C8    1.999   -0.675  -1.039  -0.012  -0.083  0.047   3.210      4.298      1.702      0.158
O9    2.444   0.171   -0.198  -0.031  0.131   -0.033  -0.925     -3.470     -2.106     0.178
O10   2.784   -1.472  -1.743  0.038   0.027   0.008   0.954      -1.369     0.179      0.000
H11   -2.154  -0.352  2.394   0.030   0.033   0.132   -3.502     1.708      1.298      -0.061
H12   -0.441  -0.523  2.738   0.020   0.001   0.060   -0.088     0.275      0.146      -0.004
H13   -1.353  -1.892  2.183   0.013   0.056   0.067   -0.529     -1.537     0.108      0.043
H14   -2.554  1.023   0.365   0.034   -0.093  0.106   1.790      2.467      -0.106     0.090
H15   -1.766  1.879   1.523   0.005   -0.032  0.071   0.483      0.195      -1.334     0.049
H16   1.164   0.850   0.844   -0.070  -0.024  -0.008  5.209      -2.644     -2.425     0.141
H17   0.238   1.715   -1.442  -0.047  0.090   -0.077  -0.496     -2.078     0.816      0.113
H18   -1.247  0.702   -1.680  -0.107  0.029   0.044   1.638      -0.666     -0.060     0.099
H19   0.562   -0.482  -2.639  -0.133  0.018   0.073   1.413      -0.047     -2.050     0.169
H20   0.071   -1.378  -1.486  -0.054  0.064   -0.130  -1.412     -2.900     1.151      0.129
H21   3.688   -1.591  -1.379  0.074   -0.078  -0.051  -0.916     0.598      0.022      0.058

Sum of the work: 3.769 eV. Energy above the relaxed shape: 3.775 eV

O=C=C(O)C[SiH3]

atom  x (Å)   y (Å)   z (Å)   dx (Å)  dy (Å)  dz (Å)  Fx (eV/Å)  Fy (eV/Å)  Fz (eV/Å)  work (eV)
O1    -0.778  -2.355  -2.267  -0.054  -0.030  -0.042  0.166      -0.011     0.214      0.009
C2    -0.598  -1.754  -1.282  0.052   -0.062  -0.035  -0.293     0.920      0.923      0.052
C3    -0.441  -0.957  -0.213  0.094   0.031   -0.079  -3.131     -0.832     1.114      0.204
O4    -1.674  -0.934  0.733   -0.035  0.003   0.022   3.101      -2.052     -1.775     0.077
C5    0.801   -0.335  0.282   0.054   0.001   -0.009  0.018      0.216      0.752      0.003
Si6   0.540   1.597   0.203   -0.068  0.057   -0.064  2.190      -1.222     0.360      0.121
H7    -2.071  -0.089  0.737   -0.044  -0.030  0.082   -0.343     1.573      -0.428     0.034
H8    1.064   -0.733  1.309   0.055   -0.040  0.020   -0.513     0.674      -0.878     0.036
H9    1.615   -0.713  -0.337  0.057   -0.081  0.041   0.193      0.483      -0.250     0.019
H10   1.703   2.148   0.946   -0.022  -0.021  -0.051  -0.188     0.165      -0.030     -0.001
H11   -0.642  1.982   0.920   0.023   0.039   0.015   -0.805     0.147      0.083      0.006
H12   0.681   2.090   -1.175  0.085   0.080   -0.044  -0.396     -0.064     -0.086     0.017

Sum of the work: 0.577 eV. Energy above the relaxed shape: 0.631 eV

[C-]#[N+]CO

atom  x (Å)   y (Å)   z (Å)   dx (Å)  dy (Å)  dz (Å)  Fx (eV/Å)  Fy (eV/Å)  Fz (eV/Å)  work (eV)
C1    -0.533  -2.164  0.332   0.000   0.000   0.000   -0.009     -0.012     0.010      0.000
N2    -0.235  -1.082  -0.002  0.000   0.000   0.000   -0.055     0.037      0.352      0.000
C3    0.105   0.253   -0.388  0.000   0.000   0.000   0.718      -1.346     -3.369     0.000
O4    0.834   0.953   0.474   0.205   -0.033  -0.199  -4.459     2.015      6.968      1.184
H5    -0.792  0.707   -0.806  0.000   0.000   0.000   -0.072     0.200      0.290      0.000
H6    0.877   0.202   -1.149  0.000   0.000   0.000   -0.577     -0.740     -1.148     0.000
H7    -0.053  1.098   1.339   0.000   0.000   0.000   4.456      -0.154     -3.101     0.000

Sum of the work: 1.184 eV. Energy above the relaxed shape: 1.535 eV

COCCC(=N)OCC(=O)O

atom  x (Å)   y (Å)   z (Å)   dx (Å)  dy (Å)  dz (Å)  Fx (eV/Å)  Fy (eV/Å)  Fz (eV/Å)  work (eV)
C1    0.845   -3.075  -1.848  -0.039  -0.024  -0.132  9.906      -2.289     8.539      0.729
O2    1.074   -1.816  -0.854  -0.015  0.069   0.090   -0.199     -5.370     -2.078     0.277
C3    0.728   -0.761  -1.625  -0.068  -0.044  0.059   6.906      1.882      -0.522     0.292
C4    1.138   0.367   -0.733  0.066   -0.129  0.091   -3.858     6.719      -1.752     0.640
C5    0.175   0.626   0.503   0.009   0.001   0.136   4.256      1.553      -6.464     0.420
N6    -0.265  -0.363  1.014   0.180   -0.064  0.024   -4.606     -3.226     4.222      0.261
O7    -0.041  1.923   0.789   -0.099  0.013   0.047   0.737      -1.749     0.876      0.027
C8    -0.608  2.013   2.106   -0.090  -0.176  0.080   -1.325     10.846     -3.268     1.026
C9    -2.144  2.316   1.857   -0.100  0.092   -0.174  -0.651     -1.093     4.456      0.405
O10   -2.694  3.353   2.199   -0.050  0.139   -0.152  0.927      -1.640     -1.615     0.014
O11   -2.753  1.088   1.758   -0.098  -0.001  0.055   4.048      -0.068     -2.675     0.272
H12   -0.039  -2.949  -2.020  0.115   0.174   0.030   -9.982     0.414      -1.944     0.567
H13   1.444   -3.094  -2.702  -0.095  -0.037  -0.111  1.344      0.426      -0.962     0.018
H14   1.177   -4.058  -1.004  0.057   -0.157  0.080   -1.410     2.933      -3.067     0.393
H15   -0.212  -0.669  -1.935  0.042   0.062   0.068   -4.140     0.013      -1.155     0.126
H16   1.462   -0.764  -2.583  0.041   -0.086  -0.001  -1.723     0.345      1.670      0.051
H17   2.096   0.407   -0.304  -0.006  -0.058  0.161   1.487      -0.194     -0.297     0.023
H18   0.860   1.534   -1.488  -0.108  0.133   -0.066  1.377      -3.282     2.155      0.364
H19   -0.200  -1.302  0.606   0.004   -0.098  0.007   0.755      1.025      0.142      0.048
H20   -0.262  3.278   2.435   -0.094  0.097   0.150   -0.662     -3.896     -0.648     0.206
H21   -0.200  1.402   2.765   -0.035  -0.050  0.019   0.966      -3.197     2.873      -0.090
H22   -1.763  0.581   1.380   0.205   0.178   -0.145  -4.151     -0.153     1.516      0.549

Sum of the work: 6.618 eV. Energy above the relaxed shape: 7.297 eV

CP(C)(=O)c1ccc(C2CC2)cc1

atom  x (Å)   y (Å)   z (Å)   dx (Å)  dy (Å)  dz (Å)  Fx (eV/Å)  Fy (eV/Å)  Fz (eV/Å)  work (eV)
C1    -1.486  -1.632  -2.969  -0.022  -0.079  0.092   2.190      2.903      -10.707    0.631
P2    -1.828  -1.858  -1.483  0.082   -0.048  -0.149  -5.918     2.108      11.526     1.152
C3    -1.174  -3.327  -0.917  0.026   0.085   -0.002  -3.938     -4.957     0.617      0.262
O4    -3.300  -1.618  -1.083  0.058   0.088   -0.018  2.693      -0.859     -1.222     -0.051
C5    -0.805  -0.674  -0.518  0.136   -0.068  -0.108  -6.412     2.401      2.087      0.630
C6    0.501   -0.672  -0.522  0.050   -0.158  -0.023  -0.889     8.724      6.942      0.791
C7    1.146   0.416   0.230   0.002   -0.019  -0.008  -2.822     -0.518     0.832      0.001
C8    0.329   1.356   1.105   -0.136  0.037   0.021   10.956     -0.672     -2.713     0.786
C9    1.177   2.467   1.809   -0.002  0.125   -0.074  -2.146     -1.709     0.706      0.131
C10   2.543   2.984   1.339   0.135   -0.040  0.005   -2.549     7.529      -2.139     0.328
C11   2.570   2.167   2.436   0.028   0.118   -0.025  0.106      -6.149     -0.569     0.354
C12   -0.963  1.293   1.069   -0.040  0.072   -0.099  -2.751     1.357      2.462      0.018
C13   -1.568  0.358   0.389   0.054   0.086   -0.041  -3.645     -5.695     -4.589     0.249
H14   -1.789  -0.499  -3.230  0.026   0.069   0.134   0.546      -2.747     0.230      0.072
H15   -1.895  -2.394  -3.667  0.064   -0.085  0.000   -0.382     0.803      0.407      0.046
H16   -0.412  -1.746  -3.170  -0.025  -0.133  0.040   -0.011     0.385      0.207      0.021
H17   -0.186  -3.454  -1.019  -0.059  -0.016  0.088   3.767      -0.228     -0.736     0.142
H18   -1.369  -3.556  0.162   0.012   0.051   0.023   -0.230     0.667      -0.926     -0.005
H19   -1.698  -4.252  -1.500  -0.005  -0.071  0.008   1.133      2.061      1.197      0.071
H20   0.909   -1.244  -1.107  -0.096  -0.061  0.039   5.296      -5.952     -5.725     0.184
H21   2.212   0.369   0.198   -0.009  -0.117  0.047   0.602      0.618      0.316      0.031
H22   0.401   3.067   2.415   -0.131  0.108   -0.076  2.016      -0.341     -0.822     0.119
H23   2.796   2.716   0.354   0.057   0.002   0.000   0.608      -0.513     -0.791     -0.017
H24   2.514   4.208   1.480   -0.019  0.135   -0.069  0.627      -3.184     -0.370     0.208
H25   2.668   2.489   3.391   -0.091  0.055   -0.055  0.775      0.909      2.579      0.081
H26   3.071   1.110   2.142   0.110   0.032   -0.104  -1.526     2.258      1.312      0.116
H27   -1.474  1.863   1.809   -0.012  -0.034  -0.009  -0.808     0.723      0.076      0.008
H28   -2.747  0.249   0.410   -0.048  0.052   -0.086  2.710      0.077      -0.184     0.055

Sum of the work: 6.418 eV. Energy above the relaxed shape: 6.195 eV